Electron affinities of radicals, calculated (gas phase, 298.15 K, ±0.6 kcal/mol)

radical                          anion                             electron affinity (kcal/mol)
[NH]C(Cc1ccccc1)C(=O)OCC(F)(F)F  [NH-]C(Cc1ccccc1)C(=O)OCC(F)(F)F  38.1
N[C](Cc1ccccc1)C(=O)OCC(F)(F)F   N[C-](Cc1ccccc1)C(=O)OCC(F)(F)F   34.7
[NH]C(Cc1ccccc1)C(=O)OCC=O       [NH-]C(Cc1ccccc1)C(=O)OCC=O       40.1
N[C](Cc1ccccc1)C(=O)OCC=O        N[C-](Cc1ccccc1)C(=O)OCC=O        35.3
NC(Cc1ccccc1)C(=O)O[CH]C=O       NC(Cc1ccccc1)C(=O)O[CH-]C=O       54.4
[NH]C(Cc1ccccc1)C(=O)OCCO        [NH-]C(Cc1ccccc1)C(=O)OCCO        37.8
N[C](Cc1ccccc1)C(=O)OCCO         N[C-](Cc1ccccc1)C(=O)OCCO         35.2
NC(Cc1ccccc1)C(=O)OCC[O]         NC(Cc1ccccc1)C(=O)OCC[O-]         51.9